**Bond dissociation enthalpies, computed (isolated molecules, 298.15 K, ±3 kJ/mol)**

COc1cccc(S(=O)(=O)NCC(C)=O)c1:

bond,radicals formed,bond dissociation enthalpy (kJ/mol)
C-H,COc1cc[c]c(S(=O)(=O)NCC(C)=O)c1 + [H] (hydrogen atom),482
C-H,COc1[c]ccc(S(=O)(=O)NCC(C)=O)c1 + [H] (hydrogen atom),481
C-H,COc1[c]c(S(=O)(=O)NCC(C)=O)ccc1 + [H] (hydrogen atom),478
C-H,COc1c[c]cc(S(=O)(=O)NCC(C)=O)c1 + [H] (hydrogen atom),472
N-H,COc1cccc(S(=O)(=O)[N]CC(C)=O)c1 + [H] (hydrogen atom),434
C-O,C[O] (methoxy radical) + CC(=O)CNS(=O)(=O)c1c[c]ccc1,431
C-H,[CH2]Oc1cccc(S(=O)(=O)NCC(C)=O)c1 + [H] (hydrogen atom),412
C-H,[CH2]C(=O)CNS(=O)(=O)c1cccc(OC)c1 + [H] (hydrogen atom),404
C-C,COc1cccc(S(=O)(=O)NC[C]=O)c1 + [CH3] (methyl radical),365
C-S,COc1c[c]ccc1 + CC(=O)CN[S](=O)=O,362
C-N,COc1cccc(S([NH])(=O)=O)c1 + [CH2]C(C)=O,357
C-H,COc1cccc(S(=O)(=O)N[CH]C(C)=O)c1 + [H] (hydrogen atom),348
C-C,[CH2]NS(=O)(=O)c1cccc(OC)c1 + C[C]=O (acetyl radical),336
N-S,COc1cccc([S](=O)=O)c1 + CC(=O)C[NH],315
C-O,[CH3] (methyl radical) + CC(=O)CNS(=O)(=O)c1cccc([O])c1,281

COc1cccc(S(=O)(=O)NCC(C)C)c1:

bond,radicals formed,bond dissociation enthalpy (kJ/mol)
C-H,COc1cc[c]c(S(=O)(=O)NCC(C)C)c1 + [H] (hydrogen atom),482
C-H,COc1[c]c(S(=O)(=O)NCC(C)C)ccc1 + [H] (hydrogen atom),478
C-H,COc1[c]ccc(S(=O)(=O)NCC(C)C)c1 + [H] (hydrogen atom),475
C-H,COc1c[c]cc(S(=O)(=O)NCC(C)C)c1 + [H] (hydrogen atom),473
C-O,C[O] (methoxy radical) + CC(C)CNS(=O)(=O)c1c[c]ccc1,430
N-H,COc1cccc(S(=O)(=O)[N]CC(C)C)c1 + [H] (hydrogen atom),427
C-H,[CH2]C(C)CNS(=O)(=O)c1cccc(OC)c1 + [H] (hydrogen atom),426
C-H,[CH2]Oc1cccc(S(=O)(=O)NCC(C)C)c1 + [H] (hydrogen atom),411
C-H,COc1cccc(S(=O)(=O)NC[C](C)C)c1 + [H] (hydrogen atom),407
C-H,COc1cccc(S(=O)(=O)N[CH]C(C)C)c1 + [H] (hydrogen atom),398
C-N,COc1cccc(S([NH])(=O)=O)c1 + [CH2]C(C)C,378
C-C,C[CH]CNS(=O)(=O)c1cccc(OC)c1 + [CH3] (methyl radical),373
C-S,COc1c[c]ccc1 + CC(C)CN[S](=O)=O,355
C-C,[CH2]NS(=O)(=O)c1cccc(OC)c1 + C[CH]C (isopropyl radical),352
N-S,COc1cccc([S](=O)=O)c1 + CC(C)C[NH],311
C-O,[CH3] (methyl radical) + CC(C)CNS(=O)(=O)c1cccc([O])c1,282

COc1cccc(S(=O)(=O)NCC(N)=O)c1:

bond,radicals formed,bond dissociation enthalpy (kJ/mol)
C-H,COc1cc[c]c(S(=O)(=O)NCC(N)=O)c1 + [H] (hydrogen atom),483
C-H,COc1[c]ccc(S(=O)(=O)NCC(N)=O)c1 + [H] (hydrogen atom),481
C-H,COc1[c]c(S(=O)(=O)NCC(N)=O)ccc1 + [H] (hydrogen atom),477
N-H,COc1cccc(S(=O)(=O)NCC([NH])=O)c1 + [H] (hydrogen atom),473
C-H,COc1c[c]cc(S(=O)(=O)NCC(N)=O)c1 + [H] (hydrogen atom),473
C-O,C[O] (methoxy radical) + NC(=O)CNS(=O)(=O)c1c[c]ccc1,432
N-H,COc1cccc(S(=O)(=O)[N]CC(N)=O)c1 + [H] (hydrogen atom),429
C-N,COc1cccc(S(=O)(=O)NC[C]=O)c1 + [NH2] (amino radical),423
C-H,[CH2]Oc1cccc(S(=O)(=O)NCC(N)=O)c1 + [H] (hydrogen atom),411
C-H,COc1cccc(S(=O)(=O)N[CH]C(N)=O)c1 + [H] (hydrogen atom),384
C-N,COc1cccc(S([NH])(=O)=O)c1 + [CH2]C(N)=O,366
C-S,COc1c[c]ccc1 + NC(=O)CN[S](=O)=O,361
C-C,[CH2]NS(=O)(=O)c1cccc(OC)c1 + N[C]=O,351
N-S,COc1cccc([S](=O)=O)c1 + [NH]CC(N)=O,306
C-O,[CH3] (methyl radical) + NC(=O)CNS(=O)(=O)c1cccc([O])c1,280

COc1cccc(S(=O)(=O)NCC=O)c1:

bond,radicals formed,bond dissociation enthalpy (kJ/mol)
C-H,COc1cc[c]c(S(=O)(=O)NCC=O)c1 + [H] (hydrogen atom),479
C-H,COc1[c]c(S(=O)(=O)NCC=O)ccc1 + [H] (hydrogen atom),475
C-H,COc1[c]ccc(S(=O)(=O)NCC=O)c1 + [H] (hydrogen atom),473
C-H,COc1c[c]cc(S(=O)(=O)NCC=O)c1 + [H] (hydrogen atom),471
N-H,COc1cccc(S(=O)(=O)[N]CC=O)c1 + [H] (hydrogen atom),436
C-O,C[O] (methoxy radical) + O=CCNS(=O)(=O)c1c[c]ccc1,429
C-H,[CH2]Oc1cccc(S(=O)(=O)NCC=O)c1 + [H] (hydrogen atom),411
C-H,COc1cccc(S(=O)(=O)NC[C]=O)c1 + [H] (hydrogen atom),377
C-S,COc1c[c]ccc1 + O=CCN[S](=O)=O,358
C-N,COc1cccc(S([NH])(=O)=O)c1 + [CH2]C=O,343
C-H,COc1cccc(S(=O)(=O)N[CH]C=O)c1 + [H] (hydrogen atom),336
C-C,[CH2]NS(=O)(=O)c1cccc(OC)c1 + [CH]=O (formyl radical),327
N-S,COc1cccc([S](=O)=O)c1 + [NH]CC=O,309
C-O,[CH3] (methyl radical) + [O]c1cccc(S(=O)(=O)NCC=O)c1,280

COc1cccc(S(=O)(=O)NCCl)c1:

bond,radicals formed,bond dissociation enthalpy (kJ/mol)
C-H,COc1cc[c]c(S(=O)(=O)NCCl)c1 + [H] (hydrogen atom),484
C-H,COc1[c]c(S(=O)(=O)NCCl)ccc1 + [H] (hydrogen atom),478
C-H,COc1[c]ccc(S(=O)(=O)NCCl)c1 + [H] (hydrogen atom),475
C-H,COc1c[c]cc(S(=O)(=O)NCCl)c1 + [H] (hydrogen atom),474
N-H,COc1cccc(S(=O)(=O)[N]CCl)c1 + [H] (hydrogen atom),438
C-O,C[O] (methoxy radical) + O=S(=O)(NCCl)c1c[c]ccc1,430
C-H,[CH2]Oc1cccc(S(=O)(=O)NCCl)c1 + [H] (hydrogen atom),411
C-H,COc1cccc(S(=O)(=O)N[CH]Cl)c1 + [H] (hydrogen atom),400
C-N,COc1cccc(S([NH])(=O)=O)c1 + [CH2]Cl,370
C-S,COc1c[c]ccc1 + O=[S](=O)NCCl,360
C-Cl,[CH2]NS(=O)(=O)c1cccc(OC)c1 + [Cl] (chlorine atom),335
N-S,COc1cccc([S](=O)=O)c1 + [NH]CCl,308
C-O,[CH3] (methyl radical) + [O]c1cccc(S(=O)(=O)NCCl)c1,283

COc1cccc(S(=O)(=O)NCN(C)C)c1:

bond,radicals formed,bond dissociation enthalpy (kJ/mol)
C-H,COc1cc[c]c(S(=O)(=O)NCN(C)C)c1 + [H] (hydrogen atom),482
C-H,COc1[c]c(S(=O)(=O)NCN(C)C)ccc1 + [H] (hydrogen atom),478
C-H,COc1[c]ccc(S(=O)(=O)NCN(C)C)c1 + [H] (hydrogen atom),477
C-H,COc1c[c]cc(S(=O)(=O)NCN(C)C)c1 + [H] (hydrogen atom),473
C-O,C[O] (methoxy radical) + CN(C)CNS(=O)(=O)c1c[c]ccc1,430
N-H,COc1cccc(S(=O)(=O)[N]CN(C)C)c1 + [H] (hydrogen atom),429
C-H,[CH2]Oc1cccc(S(=O)(=O)NCN(C)C)c1 + [H] (hydrogen atom),411
C-H,[CH2]N(C)CNS(=O)(=O)c1cccc(OC)c1 + [H] (hydrogen atom),386
C-H,COc1cccc(S(=O)(=O)N[CH]N(C)C)c1 + [H] (hydrogen atom),386
C-S,COc1c[c]ccc1 + CN(C)CN[S](=O)=O,356
C-N,COc1cccc(S([NH])(=O)=O)c1 + [CH2]N(C)C,351
C-N,C[N]CNS(=O)(=O)c1cccc(OC)c1 + [CH3] (methyl radical),336
C-N,[CH2]NS(=O)(=O)c1cccc(OC)c1 + C[N]C,324
N-S,COc1cccc([S](=O)=O)c1 + CN(C)C[NH],312
C-O,[CH3] (methyl radical) + CN(C)CNS(=O)(=O)c1cccc([O])c1,282

COc1cccc(S(=O)(=O)NCN)c1:

bond,radicals formed,bond dissociation enthalpy (kJ/mol)
C-H,COc1cc[c]c(S(=O)(=O)NCN)c1 + [H] (hydrogen atom),482
C-H,COc1[c]c(S(=O)(=O)NCN)ccc1 + [H] (hydrogen atom),478
C-H,COc1[c]ccc(S(=O)(=O)NCN)c1 + [H] (hydrogen atom),475
C-H,COc1c[c]cc(S(=O)(=O)NCN)c1 + [H] (hydrogen atom),473
C-O,C[O] (methoxy radical) + NCNS(=O)(=O)c1c[c]ccc1,430
N-H,COc1cccc(S(=O)(=O)[N]CN)c1 + [H] (hydrogen atom),428
N-H,COc1cccc(S(=O)(=O)NC[NH])c1 + [H] (hydrogen atom),426
C-H,[CH2]Oc1cccc(S(=O)(=O)NCN)c1 + [H] (hydrogen atom),411
C-H,COc1cccc(S(=O)(=O)N[CH]N)c1 + [H] (hydrogen atom),380
C-N,COc1cccc(S([NH])(=O)=O)c1 + [CH2]N,354
C-S,COc1c[c]ccc1 + NCN[S](=O)=O,350
C-N,[CH2]NS(=O)(=O)c1cccc(OC)c1 + [NH2] (amino radical),349
N-S,COc1cccc([S](=O)=O)c1 + [NH]CN,306
C-O,[CH3] (methyl radical) + NCNS(=O)(=O)c1cccc([O])c1,284

COc1cccc(S(=O)(=O)NCNC(C)=O)c1:

bond,radicals formed,bond dissociation enthalpy (kJ/mol)
C-H,COc1cc[c]c(S(=O)(=O)NCNC(C)=O)c1 + [H] (hydrogen atom),483
C-H,COc1[c]ccc(S(=O)(=O)NCNC(C)=O)c1 + [H] (hydrogen atom),482
C-H,COc1[c]c(S(=O)(=O)NCNC(C)=O)ccc1 + [H] (hydrogen atom),480
C-H,COc1c[c]cc(S(=O)(=O)NCNC(C)=O)c1 + [H] (hydrogen atom),474
N-H,COc1cccc(S(=O)(=O)NC[N]C(C)=O)c1 + [H] (hydrogen atom),454
N-H,COc1cccc(S(=O)(=O)[N]CNC(C)=O)c1 + [H] (hydrogen atom),448
C-O,C[O] (methoxy radical) + CC(=O)NCNS(=O)(=O)c1c[c]ccc1,430
C-H,[CH2]Oc1cccc(S(=O)(=O)NCNC(C)=O)c1 + [H] (hydrogen atom),422
C-N,COc1cccc(S(=O)(=O)NC[NH])c1 + C[C]=O (acetyl radical),422
C-H,[CH2]C(=O)NCNS(=O)(=O)c1cccc(OC)c1 + [H] (hydrogen atom),408
C-N,[CH2]NS(=O)(=O)c1cccc(OC)c1 + CC([NH])=O,402
C-H,COc1cccc(S(=O)(=O)N[CH]NC(C)=O)c1 + [H] (hydrogen atom),396
C-C,COc1cccc(S(=O)(=O)NCN[C]=O)c1 + [CH3] (methyl radical),381
C-N,COc1cccc(S([NH])(=O)=O)c1 + [CH2]NC(C)=O,369
C-S,COc1c[c]ccc1 + CC(=O)NCN[S](=O)=O,362
N-S,COc1cccc([S](=O)=O)c1 + CC(=O)NC[NH],324
C-O,[CH3] (methyl radical) + CC(=O)NCNS(=O)(=O)c1cccc([O])c1,281